Bonds broken and formed (calculated, isolated molecules, 298.15 K, bond dissociation enthalpies in kJ/mol, from a machine-learned potential, ±1.9 kJ/mol):

C=CCOCC=O + ammonia, N -> C=CN + COCC=O
Broken: C-C in C=CCOCC=O 406.5, N-H in ammonia, N 448.6
Formed: C-N in C=CN 427.3, C-H in COCC=O 404.4
ΔH = 855.1 - 831.7 = 23.4 kJ/mol